**Calculated conformers (isolated molecules, atoms numbered as in the SMILES, hydrogens last, from a machine-learned potential, ±0.1 kcal/mol)**

C/C=C\[C@H](C=O)c1ccc(N)cc1:

conformer	shape	ΔE (kcal/mol)
1	C2-C3-C4-C5 -170°; C3-C4-C5-O6 -7°; C3-C4-C7-C8 43°; C9-C10-N11-H23 157°	0.00
2	C2-C3-C4-C5 -73°; C3-C4-C5-O6 115°; C3-C4-C7-C8 -134°; C9-C10-N11-H23 -26°	0.00
3	C2-C3-C4-C5 -165°; C3-C4-C5-O6 -7°; C3-C4-C7-C8 -129°; C9-C10-N11-H23 26°	0.09
4	C2-C3-C4-C5 -137°; C3-C4-C5-O6 -8°; C3-C4-C7-C8 -111°; C9-C10-N11-H23 27°	0.29

C=CCC(=O)O/N=C/c1ccc(C(F)(F)F)cc1:

conformer	shape	ΔE (kcal/mol)
1	C1-C2-C3-C4 129°; C2-C3-C4-O5 21°; C3-C4-O6-N7 -177°; C4-O6-N7-C8 -179°; N7-C8-C9-C10 179°	0.00
2	C1-C2-C3-C4 -130°; C2-C3-C4-O5 -29°; C3-C4-O6-N7 175°; C4-O6-N7-C8 175°; N7-C8-C9-C10 2°	0.03
3	C1-C2-C3-C4 -124°; C2-C3-C4-O5 -64°; C3-C4-O6-N7 -180°; C4-O6-N7-C8 175°; N7-C8-C9-C10 -1°	0.29
4	C1-C2-C3-C4 -123°; C2-C3-C4-O5 -81°; C3-C4-O6-N7 -179°; C4-O6-N7-C8 174°; N7-C8-C9-C10 177°	0.35
5	C1-C2-C3-C4 -115°; C2-C3-C4-O5 114°; C3-C4-O6-N7 178°; C4-O6-N7-C8 180°; N7-C8-C9-C10 1°	0.40

C=CCC(=O)O/N=C\c1ccc(C(F)(F)F)cc1:

conformer	shape	ΔE (kcal/mol)
1	C1-C2-C3-C4 -130°; C2-C3-C4-O5 -2°; C3-C4-O6-N7 -1°; C4-O6-N7-C8 177°; N7-C8-C9-C10 -176°	0.00
2	C1-C2-C3-C4 122°; C2-C3-C4-O5 125°; C3-C4-O6-N7 -178°; C4-O6-N7-C8 -180°; N7-C8-C9-C10 -167°	0.56
3	C1-C2-C3-C4 -120°; C2-C3-C4-O5 -113°; C3-C4-O6-N7 180°; C4-O6-N7-C8 178°; N7-C8-C9-C10 -22°	0.57
4	C1-C2-C3-C4 -120°; C2-C3-C4-O5 -120°; C3-C4-O6-N7 178°; C4-O6-N7-C8 178°; N7-C8-C9-C10 163°	0.59

CS/C(C)=C\CC#N:

conformer	shape	ΔE (kcal/mol)
1	C1-S2-C3-C4 39°; C3-C5-C6-C7 141°	0.00
2	C1-S2-C3-C4 -39°; C3-C5-C6-C7 108°	0.36

Cl[C@H]1C[C@H](C2CC2)CO1:

conformer	shape	ΔE (kcal/mol)
1	C3-C4-C5-C6 87°	0.00
2	C3-C4-C5-C6 86°	0.39
3	C3-C4-C5-C6 -152°	1.07
4	C3-C4-C5-C6 -44°	1.14

CS[C@]1(C)CCc2c(F)cnc(C=O)c2C1:

conformer	shape	ΔE (kcal/mol)
1	C1-S2-C3-C4 69°; N11-C12-C13-O14 173°	0.00
2	C1-S2-C3-C4 -56°; N11-C12-C13-O14 175°	0.03
3	C1-S2-C3-C4 -70°; N11-C12-C13-O14 -175°	0.74
4	C1-S2-C3-C4 173°; N11-C12-C13-O14 -172°	1.28
5	C1-S2-C3-C4 53°; N11-C12-C13-O14 -173°	1.42